Computed deprotonation enthalpies (gas phase, 298.15 K, ±0.5 kcal/mol)

CSC1CC(C=O)CO1:

ion formed,atom,deprotonation enthalpy (kcal/mol)
CSC1C[C-](C=O)CO1,C,355.3

CSC1CC(CN)CO1:

ion formed,atom,deprotonation enthalpy (kcal/mol)
CSC1CC(C[NH-])CO1,N,389.1

CSC1CC(NC(C)=O)CO1:

ion formed,atom,deprotonation enthalpy (kcal/mol)
CSC1CC([N-]C(C)=O)CO1,N,353.1
[CH2-]C(=O)NC1COC(SC)C1,C,371.7